Calculated enthalpies of homolysis of CC(O)CBr (gas phase, 298.15 K, machine-learned potential, ±0.4 kcal/mol):

bond: radicals formed, enthalpy of homolysis (kcal/mol)
O-H: CC([O])CBr + [H] (hydrogen atom), 108.0
C-H: [CH2]C(O)CBr + [H] (hydrogen atom), 102.7
C-H: CC(O)[CH]Br + [H] (hydrogen atom), 100.5
C-O: C[CH]CBr + [OH] (hydroxyl radical), 93.3
C-H: C[C](O)CBr + [H] (hydrogen atom), 89.6
C-C: C[CH]O + [CH2]Br, 88.0
C-C: [CH3] (methyl radical) + O[CH]CBr, 84.4
C-Br: [CH2]C(C)O + [Br] (bromine atom), 73.0